Conformers (computed, isolated molecules, atoms numbered as in the SMILES, hydrogens last, ±0.4 kJ/mol)

CC(C)[C@@H]1[C@@H](C)[C@@]2(CCc3ccccc3)CC[C@H](C)N[C@H]12:

| conformer | shape | relative energy (kJ/mol) |
| --- | --- | --- |
| 1 | C1-C2-C4-C5 -63°; C5-C7-C8-C9 89°; C7-C8-C9-C10 -62°; C8-C9-C10-C11 101°; C5 on C7 equatorial; C8 on C7 axial; C19 on C18 equatorial; C4 on C21 equatorial | 0.0 |
| 2 | C1-C2-C4-C5 175°; C5-C7-C8-C9 90°; C7-C8-C9-C10 -62°; C8-C9-C10-C11 103°; C5 on C7 equatorial; C8 on C7 axial; C19 on C18 equatorial; C4 on C21 equatorial | 0.8 |
| 3 | C1-C2-C4-C5 -62°; C5-C7-C8-C9 82°; C7-C8-C9-C10 -171°; C8-C9-C10-C11 80°; C5 on C7 equatorial; C8 on C7 axial; C19 on C18 equatorial; C4 on C21 equatorial | 0.9 |
| 4 | C1-C2-C4-C5 172°; C5-C7-C8-C9 83°; C7-C8-C9-C10 -167°; C8-C9-C10-C11 79°; C5 on C7 equatorial; C8 on C7 axial; C19 on C18 equatorial; C4 on C21 equatorial | 2.6 |
| 5 | C1-C2-C4-C5 -62°; C5-C7-C8-C9 84°; C7-C8-C9-C10 -165°; C8-C9-C10-C11 160°; C5 on C7 equatorial; C8 on C7 axial; C19 on C18 equatorial; C4 on C21 equatorial | 6.5 |

CC(C)[C@@H]1[C@@H](C)[C@]2(CCc3ccccc3)CC[C@@H](C)N[C@@H]12:

| conformer | shape | relative energy (kJ/mol) |
| --- | --- | --- |
| 1 | C1-C2-C4-C5 -66°; C5-C7-C8-C9 -92°; C7-C8-C9-C10 171°; C8-C9-C10-C11 -98°; C5 on C7 equatorial; C8 on C7 axial; C19 on C18 equatorial; C4 on C21 equatorial | 0.0 |
| 2 | C1-C2-C4-C5 -73°; C5-C7-C8-C9 -93°; C7-C8-C9-C10 171°; C8-C9-C10-C11 79°; C5 on C7 equatorial; C8 on C7 axial; C19 on C18 equatorial; C4 on C21 equatorial | 0.4 |
| 3 | C1-C2-C4-C5 -69°; C5-C7-C8-C9 -92°; C7-C8-C9-C10 173°; C8-C9-C10-C11 93°; C5 on C7 equatorial; C8 on C7 axial; C19 on C18 equatorial; C4 on C21 equatorial | 0.5 |
| 4 | C1-C2-C4-C5 -179°; C5-C7-C8-C9 -91°; C7-C8-C9-C10 173°; C8-C9-C10-C11 -86°; C5 on C7 equatorial; C8 on C7 axial; C19 on C18 equatorial; C4 on C21 equatorial | 4.2 |
| 5 | C1-C2-C4-C5 174°; C5-C7-C8-C9 -93°; C7-C8-C9-C10 171°; C8-C9-C10-C11 80°; C5 on C7 equatorial; C8 on C7 axial; C19 on C18 equatorial; C4 on C21 equatorial | 5.0 |

CC(C)C[C@@](O)(F)C#N:

| conformer | shape | relative energy (kJ/mol) |
| --- | --- | --- |
| 1 | C1-C2-C4-C5 -174°; C2-C4-C5-O6 170°; C4-C5-O6-H19 -178° | 0.0 |
| 2 | C1-C2-C4-C5 -65°; C2-C4-C5-O6 75°; C4-C5-O6-H19 -178° | 0.3 |
| 3 | C1-C2-C4-C5 -64°; C2-C4-C5-O6 -163°; C4-C5-O6-H19 -172° | 1.3 |
| 4 | C1-C2-C4-C5 175°; C2-C4-C5-O6 -47°; C4-C5-O6-H19 -173° | 1.5 |
| 5 | C1-C2-C4-C5 -154°; C2-C4-C5-O6 -58°; C4-C5-O6-H19 -176° | 3.2 |

N[C@@](N[C@@]12CCCC[C@@H]1CCS2)(C(=O)O)c1nnn[nH]1:

| conformer | shape | relative energy (kJ/mol) |
| --- | --- | --- |
| 1 | H21-N1-C2-N3 107°; N1-C2-N3-C4 -84°; C2-N3-C4-C5 56°; N1-C2-C13-O14 -174°; C2-C13-O15-H37 -2°; N3 on C4 equatorial; S12 on C4 axial; C10 on C9 equatorial; hydrogen bond N1-H···N17 2.29 Å; hydrogen bond N3-H···O14 2.25 Å; hydrogen bond O15-H···N1 1.84 Å | 0.0 |
| 2 | H21-N1-C2-N3 27°; N1-C2-N3-C4 37°; C2-N3-C4-C5 57°; N1-C2-C13-O14 -14°; C2-C13-O15-H37 -3°; N3 on C4 axial; S12 on C4 equatorial; C10 on C9 axial; hydrogen bond O15-H···N17 2.16 Å | 13.2 |
| 3 | H21-N1-C2-N3 -76°; N1-C2-N3-C4 -74°; C2-N3-C4-C5 27°; N1-C2-C13-O14 0°; C2-C13-O15-H37 -180°; N3 on C4 equatorial; S12 on C4 axial; C10 on C9 equatorial | 26.5 |
| 4 | H21-N1-C2-N3 64°; N1-C2-N3-C4 -175°; C2-N3-C4-C5 90°; N1-C2-C13-O14 98°; C2-C13-O15-H37 174° | 33.4 |
| 5 | H21-N1-C2-N3 -55°; N1-C2-N3-C4 39°; C2-N3-C4-C5 159°; N1-C2-C13-O14 28°; C2-C13-O15-H37 3°; N3 on C4 axial; S12 on C4 equatorial; C10 on C9 axial; hydrogen bond O15-H···N3 2.01 Å | 35.3 |

N[C@@](N[C@@]12CCCC[C@H]1CCS2)(C(=O)O)c1nnn[nH]1:

| conformer | shape | relative energy (kJ/mol) |
| --- | --- | --- |
| 1 | H21-N1-C2-N3 -79°; N1-C2-N3-C4 -161°; C2-N3-C4-C5 81°; N1-C2-C13-O14 95°; C2-C13-O15-H37 -15°; N3 on C4 axial; S12 on C4 equatorial; C10 on C9 equatorial; hydrogen bond O15-H···N3 1.97 Å; hydrogen bond N20-H···O14 2.21 Å | 0.0 |
| 2 | H21-N1-C2-N3 -70°; N1-C2-N3-C4 -168°; C2-N3-C4-C5 82°; N1-C2-C13-O14 101°; C2-C13-O15-H37 172°; N3 on C4 axial; S12 on C4 equatorial; C10 on C9 equatorial; hydrogen bond N20-H···O14 2.19 Å | 6.4 |
| 3 | H21-N1-C2-N3 35°; N1-C2-N3-C4 82°; C2-N3-C4-C5 74°; N1-C2-C13-O14 -29°; C2-C13-O15-H37 177°; N3 on C4 axial; S12 on C4 equatorial; C10 on C9 equatorial; hydrogen bond N3-H···N17 2.21 Å | 7.2 |
| 4 | H21-N1-C2-N3 -161°; N1-C2-N3-C4 -9°; C2-N3-C4-C5 73°; N1-C2-C13-O14 59°; C2-C13-O15-H37 0°; hydrogen bond N3-H···N17 2.19 Å; hydrogen bond O15-H···N3 1.83 Å | 14.9 |
| 5 | H21-N1-C2-N3 -42°; N1-C2-N3-C4 -47°; C2-N3-C4-C5 87°; N1-C2-C13-O14 40°; C2-C13-O15-H37 -178°; N3 on C4 axial; S12 on C4 equatorial; C10 on C9 equatorial | 24.1 |

N[C@@](N[C@]12CCCC[C@@H]1CCS2)(C(=O)O)c1nnn[nH]1:

| conformer | shape | relative energy (kJ/mol) |
| --- | --- | --- |
| 1 | H21-N1-C2-N3 86°; N1-C2-N3-C4 50°; C2-N3-C4-C5 -96°; N1-C2-C13-O14 -175°; C2-C13-O15-H37 -6°; N3 on C4 axial; S12 on C4 equatorial; C10 on C9 equatorial; hydrogen bond O15-H···N1 1.88 Å | 0.0 |
| 2 | H21-N1-C2-N3 156°; N1-C2-N3-C4 165°; C2-N3-C4-C5 -84°; N1-C2-C13-O14 145°; C2-C13-O15-H37 10°; N3 on C4 axial; S12 on C4 equatorial; C10 on C9 equatorial; hydrogen bond O15-H···N1 1.95 Å; hydrogen bond N20-H···O14 2.15 Å | 10.3 |
| 3 | H21-N1-C2-N3 -74°; N1-C2-N3-C4 47°; C2-N3-C4-C5 -92°; N1-C2-C13-O14 -153°; C2-C13-O15-H37 174°; N3 on C4 axial; S12 on C4 equatorial; C10 on C9 equatorial | 12.5 |
| 4 | H21-N1-C2-N3 -28°; N1-C2-N3-C4 -42°; C2-N3-C4-C5 -47°; N1-C2-C13-O14 22°; C2-C13-O15-H37 -175°; N3 on C4 axial; S12 on C4 equatorial; C10 on C9 equatorial; hydrogen bond N1-H···O14 2.23 Å | 22.8 |